# Reaction thermochemistry, computed (isolated molecules, 298.15 K, ±0.6 kcal/mol)

| reaction | heat of reaction (kcal/mol) | ΔG (kcal/mol) |
| --- | --- | --- |
| CC(C)c1cccc(Br)c1 + ClCl → CC(C)(Cl)c1cccc(Br)c1 + Cl | -30.7 | -29.3 |
| CC(C)c1cccc(Br)c1 + ClCl → CC(CCl)c1cccc(Br)c1 + Cl | -28.5 | -28.0 |
| CC(C)c1cccc(Br)c1 + Cl → CC(C)c1cccc(Cl)c1 + Br | 1.1 | 1.1 |
| CC(C)c1cccc(Br)c1 + C → CC + CCc1cccc(Br)c1 | 3.9 | 2.7 |
| [N-]=[N+]=CCCF + C → CCC=[N+]=[N-] + CF | 5.8 | 4.6 |
| [N-]=[N+]=CCCF + ClCl → [N-]=[N+]=CC(Cl)CF + Cl | -29.5 | -28.7 |
| [N-]=[N+]=CCCF + C → CC=[N+]=[N-] + CCF | 2.0 | -0.2 |
| [N-]=[N+]=CCCF + ClCl → [N-]=[N+]=CCC(F)Cl + Cl | -31.5 | -30.8 |